**Computed conformers of N[C@@](O)(F)Cc1ccccc1 (isolated molecules, atoms numbered as in the SMILES, hydrogens last, ±0.1 kcal/mol)**

conformer  shape                                                                     relative energy (kcal/mol)
1          H12-N1-C2-O3 -50°; N1-C2-O3-H14 -178°; N1-C2-C5-C6 176°; C2-C5-C6-C7 86°  0.00
2          H12-N1-C2-O3 -54°; N1-C2-O3-H14 169°; N1-C2-C5-C6 -55°; C2-C5-C6-C7 -84°  0.39
3          H12-N1-C2-O3 -165°; N1-C2-O3-H14 37°; N1-C2-C5-C6 55°; C2-C5-C6-C7 79°    0.41
4          H12-N1-C2-O3 -174°; N1-C2-O3-H14 42°; N1-C2-C5-C6 -53°; C2-C5-C6-C7 -80°  0.74
5          H12-N1-C2-O3 -54°; N1-C2-O3-H14 -59°; N1-C2-C5-C6 69°; C2-C5-C6-C7 -92°   1.75